# Enthalpies of isomers (computed, isolated molecules, 298.15 K)

## C20H26N2O2 (±0.3 kcal/mol)

isomer: ΔH relative to the lowest isomer listed (kcal/mol)
COc1cccc2c(/C(C)=N/[C@H]3C[C@@H](N)C[C@@H]3CCO)cccc12: 2.4
COc1cccc2c(/C(C)=N/[C@H]3C[C@H](N)C[C@H]3CCO)cccc12: 2.2
COc1cccc2c(/C(C)=N/[C@H]3C[C@@H](N)C[C@H]3CCO)cccc12: 2.1
COc1cccc2c(/C(C)=N/[C@H]3C[C@H](N)C[C@@H]3CCO)cccc12: 0.0

## C6H16N6O (±0.2 kcal/mol)

CC(=O)N[C@H]1C[C@](N)(NN)NCN1: 1.8
CC(=O)N[C@H]1C[C@@](N)(NN)NCN1: 0.0

## C5H6F3NO3S (±0.6 kcal/mol)

C[S@](=O)CC(=O)O/N=C/C(F)(F)F: 39.8
C[S@](=O)C[C@](O)(C#N)OC(F)(F)F: 7.9
CS(=O)(=O)/C=N\C(=O)CC(F)(F)F: 3.9
CS(=O)(=O)[C@H](C#N)COC(F)(F)F: 0.0

## C11H13NS (±0.2 kcal/mol)

C=C[C@H](S/C=C\C)c1ccncc1: 0.2
C=C[C@H](S/C=C/C)c1ccncc1: 0.0

## C13H12N2O (±0.7 kcal/mol)

c1ccc(Cc2ccnc([C@H]3CO3)n2)cc1: 10.5
c1ccc(Cc2nccc([C@H]3CO3)n2)cc1: 9.4
C=CCc1nccc(Oc2ccccc2)n1: 0.0

## C7H13NOS (±0.5 kcal/mol)

CS/C=C/N(C)C[C@H]1CO1: 54.7
C[S@](=O)/C=C/[C@H]1C[C@H]1CN: 54.0
C=C(C)CC(=O)NCSC: 4.0
CC(C)[C@H]1CC(=O)N(S)C1: 0.0

## C6H7BrO (±0.4 kcal/mol)

C#C[C@H]1C[C@H](Br)CO1: 46.0
C#C[C@H](CBr)CC=O: 40.9
C#C[C@H]1CO[C@H](Br)C1: 40.6
C#CCC[C@H](Br)C=O: 40.3
C#CC[C@H](Br)CC=O: 39.8
CC#C[C@H](C=O)CBr: 39.0
C#C[C@H](Br)CC(C)=O: 36.0
O=C1C=CC[C@H](Br)C1: 0.0

## C9H6N4O4S (±0.8 kcal/mol)

O=Cc1ncc(S(=O)(=O)c2ccnnc2)c(O)n1: 16.1
COC(=O)c1ccncc1C(=O)Oc1nnns1: 0.0